Isomers of C12H15NO (calculated, isolated molecules, 298.15 K, ±0.2 kcal/mol)

isomer: relative enthalpy (kcal/mol)
- CC(=O)C/N=C\CCc1ccccc1: 3.0
- CC(=O)C/N=C/CCc1ccccc1: 0.0